Reaction thermochemistry, computed (gas phase, 298.15 K, ±3 kJ/mol):

reaction: type; ΔH (kJ/mol); ΔG (kJ/mol)
ClC1CC(c2ccccc2)CO1 + O -> OC1CC(c2ccccc2)CO1 + Cl: exchange of chlorine for hydroxyl; 2; 5
ClC1CC(c2ccccc2)CO1 + O[N+](=O)[O-] -> O=[N+]([O-])c1ccc(C2COC(Cl)C2)cc1 + O: nitration of the aromatic ring with nitric acid; -122; -116
Oc1cscc1S + O[N+](=O)[O-] -> O=[N+]([O-])c1scc(S)c1O + O: nitration of the aromatic ring with nitric acid; -128; -122
Oc1cscc1S + O[N+](=O)[O-] -> O=[N+]([O-])c1scc(O)c1S + O: nitration of the aromatic ring with nitric acid; -104; -99
CC(=O)Oc1ccc2ccc(C#N)cc2n1 + ClCl -> N#Cc1ccc2ccc(OC(=O)CCl)nc2c1 + Cl: chlorination of a saturated carbon; -93; -88
CC(=O)Oc1ccc2ccc(C#N)cc2n1 + O -> CC(=O)O + N#Cc1ccc2ccc(O)nc2c1: hydrolysis of the C(=O)-O bond; -34; -39
O=C(OCCO)c1ccccc1 + C -> CCO + COC(=O)c1ccccc1: exchange of groups with methane; 24; 12
O=C(OCCO)c1ccccc1 + C -> Cc1ccccc1 + O=COCCO: exchange of groups with methane; 44; 31
CC1COC(C(N)=O)C1 + ClCl -> CC1COC(C(N)=O)C1Cl + Cl: chlorination of a saturated carbon; -124; -120
CC1COC(C(N)=O)C1 + ClCl -> CC1COC(Cl)(C(N)=O)C1 + Cl: chlorination of a saturated carbon; -131; -130